# Proton affinities (computed, isolated molecules, 298.15 K, from a machine-learned potential, ±0.5 kcal/mol)

## O=[N+]([O-])c1ccc(N=CC=CCCl)cc1

| ion formed | atom | proton affinity (kcal/mol) |
| --- | --- | --- |
| O=[N+]([O-])c1ccc([NH+]=CC=CCCl)cc1 | N | 215.3 |

## OB(O)C=CC=NC(F)(F)F

| ion formed | atom | proton affinity (kcal/mol) |
| --- | --- | --- |
| OB(O)C=CC=[NH+]C(F)(F)F | N | 206.8 |
| OB([OH2+])C=CC=NC(F)(F)F | O | 173.8 |

## OB(O)N=CC=CCl

| ion formed | atom | proton affinity (kcal/mol) |
| --- | --- | --- |
| OB(O)[NH+]=CC=CCl | N | 227.8 |
| OB([OH2+])N=CC=CCl | O | 186.6 |

## OCC=CC=NCc1ccccc1

| ion formed | atom | proton affinity (kcal/mol) |
| --- | --- | --- |
| OCC=CC=[NH+]Cc1ccccc1 | N | 235.1 |

## OCCC=CC=NC(F)(F)F

| ion formed | atom | proton affinity (kcal/mol) |
| --- | --- | --- |
| OCCC=CC=[NH+]C(F)(F)F | N | 214.9 |

## OCCC=CC=NC(F)F

| ion formed | atom | proton affinity (kcal/mol) |
| --- | --- | --- |
| OCCC=CC=[NH+]C(F)F | N | 220.1 |